A distorted molecule: calculated positions (bohr), relaxed positions (bohr), forces (hartree/bohr, ±0.00018) and work on the way back, half of force times distance (hartree); atoms in the order of the SMILES, hydrogens last

CO[C@](O)(CC(C)C)C(C)(C)C:

34
positions, relaxed positions, forces, work
C -0.298 -2.084 4.818 -0.377 -2.190 4.574 0.0272 -0.0568 -0.0800 0.0117
O -1.294 -0.064 3.482 -1.373 -0.039 3.340 -0.0394 0.0226 0.0083 0.0012
C -1.191 -0.031 0.881 -1.039 0.039 0.684 0.0674 0.0550 -0.0616 0.0131
O -2.334 -1.863 -0.451 -2.361 -1.995 -0.428 -0.0459 -0.0382 0.0055 0.0032
C 1.602 -0.328 -0.025 1.766 -0.223 -0.038 0.0429 -0.0087 0.0364 0.0028
C 2.689 -3.148 -0.892 2.724 -2.863 -0.757 0.0440 0.0926 0.0824 0.0195
C 5.846 -3.000 -0.292 5.555 -3.026 -0.243 -0.0667 -0.0438 0.0244 0.0109
C 2.268 -3.649 -3.469 2.195 -3.456 -3.528 -0.0913 0.0911 -0.0697 0.0142
C -2.260 2.772 -0.152 -2.193 2.611 -0.137 0.0802 -0.0267 0.0344 0.0051
C -4.817 2.910 0.991 -4.926 2.813 0.795 -0.0021 -0.0744 -0.1084 0.0143
C -2.077 3.098 -3.030 -2.210 2.835 -3.017 -0.1763 -0.0529 0.0588 0.0191
C -0.361 4.823 0.884 -0.676 4.792 0.998 -0.3250 0.0170 0.0945 0.0563
H -0.975 -2.126 6.659 -0.980 -2.063 6.532 -0.0026 0.0094 0.0344 -0.0019
H -1.010 -3.994 3.897 -1.095 -3.935 3.748 0.0142 0.0331 0.0175 -0.0009
H 1.819 -2.028 4.440 1.686 -2.217 4.516 -0.0223 -0.0071 0.0228 0.0030
H -4.114 -1.700 -0.101 -4.098 -1.827 0.076 -0.0035 -0.0067 -0.0044 0.0000
H 2.249 0.858 -1.536 2.188 1.036 -1.612 -0.0103 0.0117 -0.0124 0.0018
H 2.689 0.530 1.688 2.843 0.501 1.565 -0.0077 -0.0217 -0.0281 0.0014
H 1.799 -4.291 0.465 1.766 -4.277 0.396 -0.0053 -0.0307 0.0099 -0.0005
H 5.774 -2.744 1.879 5.981 -2.733 1.752 0.0166 -0.0007 -0.0380 0.0041
H 6.596 -4.989 -0.808 6.303 -4.863 -0.797 -0.0042 0.0382 0.0083 0.0031
H 6.619 -1.442 -1.383 6.566 -1.585 -1.323 0.0045 -0.0027 0.0045 0.0002
H 3.204 -2.214 -4.684 3.195 -2.118 -4.739 0.0029 -0.0074 0.0080 -0.0006
H 0.058 -3.290 -4.216 0.187 -3.339 -3.947 0.0561 -0.0220 0.0254 0.0076
H 2.985 -5.314 -3.884 2.853 -5.349 -4.007 0.0246 -0.0851 -0.0316 0.0018
H -5.143 2.645 2.801 -5.040 2.645 2.839 0.0013 -0.0115 0.0902 0.0018
H -5.483 4.565 0.400 -5.692 4.644 0.243 -0.0447 0.0687 -0.0221 0.0091
H -5.968 1.247 -0.065 -6.148 1.385 -0.061 0.0151 0.0412 0.0210 0.0015
H -3.233 4.656 -3.634 -3.137 4.594 -3.556 0.0061 0.0116 -0.0039 -0.0002
H -0.421 2.924 -3.620 -0.312 2.872 -3.814 0.1471 0.0037 -0.0511 0.0129
H -3.027 1.360 -3.814 -3.234 1.274 -3.880 0.0026 0.0155 -0.0003 -0.0009
H -0.674 4.674 2.907 -0.656 4.681 3.053 0.0177 0.0032 0.0063 0.0006
H -1.550 6.650 0.436 -1.531 6.584 0.449 0.0329 -0.0239 0.0042 0.0011
H 1.210 4.910 0.363 1.270 4.796 0.324 0.2436 0.0063 -0.0855 0.0086

Sum of the work: 0.2252 hartree. Energy above the relaxed shape: 0.2154 hartree